**Conformers (computed, isolated molecules, atoms numbered as in the SMILES, hydrogens last, ±0.1 kcal/mol)**

NC[C@@]1(C(F)F)CN[C@@H](Nc2ncnc3cnccc23)OC1

conformer	shape	ΔE (kcal/mol)
1	H23-N1-C2-C3 88°; N1-C2-C3-C4 66°; C2-C3-C4-F5 -176°; N8-C9-N10-C11 -69°; C9-N10-C11-N12 -4°; C2 on C3 axial; C4 on C3 equatorial; N10 on C9 equatorial	0.00
2	H23-N1-C2-C3 -66°; N1-C2-C3-C4 -80°; C2-C3-C4-F5 -59°; N8-C9-N10-C11 -162°; C9-N10-C11-N12 16°; C2 on C3 axial; C4 on C3 equatorial; N10 on C9 equatorial	1.48
3	H23-N1-C2-C3 -158°; N1-C2-C3-C4 91°; C2-C3-C4-F5 -58°; N8-C9-N10-C11 -70°; C9-N10-C11-N12 -4°; C2 on C3 axial; C4 on C3 equatorial; N10 on C9 equatorial	2.85
4	H23-N1-C2-C3 168°; N1-C2-C3-C4 174°; C2-C3-C4-F5 63°; N8-C9-N10-C11 -71°; C9-N10-C11-N12 10°	3.69
5	H23-N1-C2-C3 87°; N1-C2-C3-C4 69°; C2-C3-C4-F5 67°; N8-C9-N10-C11 179°; C9-N10-C11-N12 -126°; C2 on C3 axial; C4 on C3 equatorial; N10 on C9 equatorial	3.70

NC[C@@]1(C(F)F)CN[C@H](Nc2ncnc3cnccc23)OC1

conformer	shape	ΔE (kcal/mol)
1	H23-N1-C2-C3 -86°; N1-C2-C3-C4 177°; C2-C3-C4-F5 57°; N8-C9-N10-C11 163°; C9-N10-C11-N12 -18°; C2 on C3 equatorial; C4 on C3 axial; N10 on C9 equatorial	0.00
2	H23-N1-C2-C3 -67°; N1-C2-C3-C4 -82°; C2-C3-C4-F5 -61°; N8-C9-N10-C11 69°; C9-N10-C11-N12 -14°; C2 on C3 axial; C4 on C3 equatorial; N10 on C9 axial; hydrogen bond N8-H···N12 2.27 Å	1.34
3	H23-N1-C2-C3 -81°; N1-C2-C3-C4 -61°; C2-C3-C4-F5 174°; N8-C9-N10-C11 94°; C9-N10-C11-N12 -7°; C2 on C3 equatorial; C4 on C3 axial; N10 on C9 equatorial	1.62
4	H23-N1-C2-C3 -88°; N1-C2-C3-C4 177°; C2-C3-C4-F5 -57°; N8-C9-N10-C11 158°; C9-N10-C11-N12 5°; C2 on C3 equatorial; C4 on C3 axial; N10 on C9 equatorial	2.08
5	H23-N1-C2-C3 76°; N1-C2-C3-C4 -75°; C2-C3-C4-F5 -178°; N8-C9-N10-C11 70°; C9-N10-C11-N12 -12°; C2 on C3 axial; C4 on C3 equatorial; N10 on C9 axial	2.10